Bond strengths (calculated, gas phase, 298.15 K, ±2 kJ/mol):

CN(c1ccccc1)C1CCCCSC1:

bond: radicals formed, bond dissociation enthalpy (kJ/mol)
- C-H: CN(c1cc[c]cc1)C1CCCCSC1 + [H] (hydrogen atom), 474.9
- C-H: CN(c1c[c]ccc1)C1CCCCSC1 + [H] (hydrogen atom), 469.1
- C-H: CN(c1[c]cccc1)C1CCCCSC1 + [H] (hydrogen atom), 461.4
- C-H: CN(c1ccccc1)C1CC[CH]CSC1 + [H] (hydrogen atom), 407.5
- C-H: CN(c1ccccc1)C1C[CH]CCSC1 + [H] (hydrogen atom), 406.5
- C-H: CN(c1ccccc1)C1[CH]CCCSC1 + [H] (hydrogen atom), 404.1
- C-N: C[N]C1CCCCSC1 + [c]1ccccc1 (phenyl radical), 390.5
- C-H: CN(c1ccccc1)C1CCC[CH]SC1 + [H] (hydrogen atom), 384.6
- C-H: CN(c1ccccc1)C1[CH]SCCCC1 + [H] (hydrogen atom), 383.6
- C-H: [CH2]N(c1ccccc1)C1CCCCSC1 + [H] (hydrogen atom), 377.8
- C-H: CN([C]1CCCCSC1)c1ccccc1 + [H] (hydrogen atom), 376.8
- C-N: [CH3] (methyl radical) + c1ccc([N]C2CCCCSC2)cc1, 282.3
- C-N: C[N]c1ccccc1 + [CH]1CCCCSC1, 280.2

C[Si](C)(C)CCN=[N+]=[N-]:

- C-H: [CH2][Si](C)(C)CCN=[N+]=[N-] + [H] (hydrogen atom), 424.0
- C-H: C[Si](C)(C)[CH]CN=[N+]=[N-] + [H] (hydrogen atom), 410.5
- C-Si: [CH3] (methyl radical) + C[Si](C)CCN=[N+]=[N-], 389.1
- C-Si: C[Si](C)C + [CH2]CN=[N+]=[N-], 384.2
- C-H: C[Si](C)(C)C[CH]N=[N+]=[N-] + [H] (hydrogen atom), 374.0
- C-C: [CH2][Si](C)(C)C + [CH2]N=[N+]=[N-], 332.6
- C-N: [CH2]C[Si](C)(C)C + [N]=[N+]=[N-], 295.6